## Heats of reaction, calculated (isolated molecules, 298.15 K, from a machine-learned potential, ±3 kJ/mol)

reaction: reaction enthalpy (kJ/mol), ΔG (kJ/mol)
C=Cc1c(SC)csc1[N+](=O)[O-] + O = C=Cc1cscc1SC + O[N+](=O)[O-]: 99.1, 92.5